A relaxed molecule: calculated positions (Å); atoms in the order of the SMILES, hydrogens last

# CSCCP(=O)(O)O

atom x y z
C1 -0.273 2.068 1.392
S2 1.174 1.279 0.665
C3 0.770 -0.460 0.964
C4 -0.465 -1.000 0.242
P5 -0.421 -0.957 -1.554
O6 -1.476 -1.692 -2.236
O7 1.054 -1.510 -1.827
O8 -0.388 0.571 -1.953
H9 -1.177 1.844 0.830
H10 -0.388 1.758 2.429
H11 -0.095 3.140 1.361
H12 0.655 -0.592 2.040
H13 1.657 -1.010 0.653
H14 -1.370 -0.475 0.551
H15 -0.602 -2.048 0.513
H16 1.095 -1.977 -2.666
H17 0.251 1.064 -1.405

Bonds of each atom but hydrogen, with their lengths:
C1: S2 1.801, H9 1.088, H10 1.088, H11 1.087
S2: C1 1.801, C3 1.810
C3: S2 1.810, C4 1.529, H12 1.090, H13 1.089
C4: C3 1.529, P5 1.797, H14 1.091, H15 1.091
P5: C4 1.797, O6 1.455, O7 1.599, O8 1.580
O6: P5 1.455
O7: P5 1.599, H16 0.961
O8: P5 1.580, H17 0.976